Calculated bonds broken and formed (isolated molecules, 298.15 K, bond dissociation enthalpies in kJ/mol, ±2 kJ/mol)

CSc1cc(C)cnn1 + chloromethane (CCl) → ethane (CC) + CSc1cc(Cl)cnn1: ΔH 10.2 kJ/mol
  broken: C-C in CSc1cc(C)cnn1 433.0, C-Cl in chloromethane (CCl) 349.7
  formed: C-C in ethane (CC) 376.5, C-Cl in CSc1cc(Cl)cnn1 396.0

CCC(C)OC + hydrogen fluoride (F) → COC(C)CCF + hydrogen ([H][H]): ΔH 83.3 kJ/mol
  broken: C-H in CCC(C)OC 424.4, F-H in hydrogen fluoride (F) 570.3
  formed: C-F in COC(C)CCF 476.0, H-H in hydrogen ([H][H]) 435.4